**Geometry (computed, gas phase, Å, at the energy minimum)**

44
C15H23ClN3OP
C -0.4972 0.1975 0.7961
H 0.7174 0.2993 -3.5258
H -1.3384 -1.2011 -0.5896
H -2.9038 -3.1521 -0.2590
C 0.7513 4.0172 1.2626
H 0.6110 -3.3675 -1.9315
H -2.7337 -4.0838 1.2441
H -2.8107 -4.9202 -0.3033
H 4.7080 1.0204 -1.1019
C -1.0984 -1.1868 0.4733
O -1.0393 0.0257 -2.5701
H -0.1945 -2.5278 1.9186
H 4.5878 0.4123 0.5716
C 0.1580 0.2250 -2.5801
C 0.7609 0.3989 -0.0034
H -1.6184 2.6601 -1.8988
H 1.1179 4.5252 2.1402
H 0.8311 -2.1673 0.5539
C -1.1529 3.2034 -1.0876
H 0.5568 -0.4478 2.5858
H 0.2068 1.2680 2.5584
Cl 1.8574 4.0932 -0.0636
C -0.2068 -2.3692 0.8386
H -0.7186 -4.4600 -2.3016
H 4.2425 2.1214 0.2209
H -2.2997 1.2928 1.1975
H -1.1015 0.1097 2.8552
N 2.7963 0.7699 -0.4044
H -2.0483 -1.2616 1.0096
C -0.4342 -3.5884 -1.7126
C -1.0330 2.6463 0.1228
H -0.9640 3.3864 2.1804
C 4.1809 1.1046 -0.1588
C -0.1855 0.2902 2.2905
H -2.0664 0.9164 -0.5079
C -0.4200 3.3807 1.2410
H -1.0486 -2.7429 -2.0234
C 0.9988 0.3976 -1.3986
P -0.6044 -4.0037 0.0702
N 2.3039 0.6407 -1.6084
C -2.4385 -4.0264 0.1964
N 1.9285 0.6386 0.5938
C -1.5588 1.2597 0.3924
H -0.7998 4.2055 -1.2835

Structure: C=C(/C=C\Cl)C[C@@](C)(CCP(C)C)c1nn(C)nc1C=O